## Computed reaction enthalpies from bond strengths (gas phase, 298.15 K, bond dissociation enthalpies in kJ/mol, ±2 kJ/mol)

CCNC1(C#N)CC1S + Br → CBr + CNC1(C#N)CC1S: ΔH 29.3 kJ/mol
  broken: C-C in CCNC1(C#N)CC1S 359.3, Br-H in Br 364.7
  formed: C-Br in CBr 293.5, C-H in CNC1(C#N)CC1S 401.2

C=CC(OC(=O)C[SiH3])S(C)(=O)=O + Cl → C=CC(Cl)S(C)(=O)=O + O=C(O)C[SiH3]: ΔH 1.4 kJ/mol
  broken: C-O in C=CC(OC(=O)C[SiH3])S(C)(=O)=O 306.1, Cl-H in Cl 431.1
  formed: C-Cl in C=CC(Cl)S(C)(=O)=O 282.6, O-H in O=C(O)C[SiH3] 453.2

CCCOC(=O)C(O)C(=O)O + [H][H] → CC + COC(=O)C(O)C(=O)O: ΔH -25.4 kJ/mol
  broken: C-C in CCCOC(=O)C(O)C(=O)O 383.2, H-H in [H][H] 435.4
  formed: C-H in CC 422.8, C-H in COC(=O)C(O)C(=O)O 421.2